Calculated geometry and vibrations (gas phase, Å, at the energy minimum)

**CO/C=C(/P(C)C)C1(C(=O)Cc2c[nH]cn2)CCC1, C14H21N2O2P**

40
CO/C=C(/P(C)C)C1(C(=O)Cc2c[nH]cn2)CCC1
H -2.392 -3.864 -0.925
C 3.065 2.147 0.894
H -0.908 3.183 -2.609
H -3.366 1.369 -1.336
C -1.474 -3.369 -0.618
C -0.123 1.105 2.933
H -0.856 1.902 3.073
C 1.906 -0.853 -0.670
H -3.288 -0.131 -2.277
H -0.905 1.880 0.753
H 0.847 1.540 2.687
H -3.176 1.423 -3.105
C 2.495 0.191 0.227
H 3.323 -0.871 2.007
H 3.227 3.208 0.970
C -0.777 2.630 -1.679
H -1.467 3.040 -0.939
P -1.067 0.856 -2.038
H -0.042 0.524 3.846
H 0.251 2.756 -1.340
N 3.483 1.274 1.846
C 0.843 -1.662 0.065
H 3.978 1.503 2.687
H 1.498 -0.364 -1.552
H -0.081 -2.555 -2.222
C -0.860 0.082 -0.404
C -1.578 -2.294 0.483
O -0.541 0.209 1.918
H 2.677 -1.558 -0.980
N 2.460 1.532 -0.096
H -1.250 -2.562 1.483
C -0.916 -2.292 -1.573
C -2.903 0.885 -2.196
H -1.697 -1.841 -2.183
O 1.170 -2.487 0.889
H -0.725 -4.117 -0.370
C -0.784 0.803 0.722
C -0.604 -1.405 -0.324
H -2.565 -1.834 0.520
C 3.123 0.013 1.431

Harmonic vibrations (cm^-1): 27, 41, 50, 57, 64, 83, 102, 105, 114, 135, 146, 158, 179, 203, 206, 234, 264, 278, 286, 292, 315, 330, 334, 380, 406, 424, 523, 562, 588, 613, 619, 657, 685, 692, 699, 726, 760, 784, 792, 825, 832, 852, 871, 886, 889, 920, 930, 947, 949, 957, 969, 978, 987, 1035, 1058, 1071, 1087, 1093, 1136, 1169, 1179, 1185, 1207, 1215, 1225, 1250, 1256, 1264, 1269, 1277, 1284, 1304, 1311, 1325, 1338, 1368, 1384, 1465, 1467, 1470, 1471, 1476, 1480, 1482, 1484, 1488, 1502, 1506, 1510, 1522, 1593, 1670, 1754, 3019, 3019, 3023, 3057, 3062, 3072, 3078, 3090, 3105, 3112, 3114, 3122, 3123, 3126, 3135, 3151, 3154, 3168, 3260, 3285, 3680
Zero-point energy: 9.069 eV
Entropy at 298.15 K (vibrations below 60 cm^-1 counted as 60): 624.8 J/(mol K)
Rotational constants (GHz): 0.461, 0.314, 0.252

**CO/C=C(\P(C)C)C1(C(=O)Cc2c[nH]cn2)CCC1, C14H21N2O2P**

40
CO/C=C(\P(C)C)C1(C(=O)Cc2c[nH]cn2)CCC1
H -1.015 -4.255 1.353
O -0.244 2.926 -0.316
H 2.092 1.771 -0.032
C 2.539 -1.905 -0.713
H -2.223 2.343 1.158
H 2.744 0.844 -1.398
P 1.701 -0.624 0.310
C -0.418 0.715 -1.258
H 2.531 -1.648 -1.773
H 2.037 -2.859 -0.568
H 3.583 0.850 0.159
C -0.854 0.959 2.069
H 3.572 -2.000 -0.377
C -0.747 -1.555 -0.379
H -1.328 2.596 -2.978
C 0.342 1.275 -2.487
C -1.013 1.571 -3.159
H -1.792 -2.698 1.757
H 0.999 2.119 -2.304
H -2.339 0.655 0.615
H -2.646 0.850 -1.754
H -0.108 -1.225 4.267
H 1.428 0.781 4.238
H -2.232 -3.564 0.257
N -1.122 -0.252 2.669
H 0.735 2.479 2.464
O -0.355 -2.682 0.270
C 0.230 1.550 2.659
N 0.623 0.683 3.648
H -1.766 -1.570 -0.755
H -1.107 1.346 -4.218
C -1.677 0.585 -2.179
H 0.880 0.475 -2.993
C -1.654 1.450 0.902
C -1.421 -3.332 0.952
C 0.084 -0.518 -0.551
C 2.603 0.852 -0.318
C -0.719 1.813 -0.240
H -1.732 -0.418 -2.600
C -0.210 -0.385 3.603

Harmonic vibrations (cm^-1): 42, 54, 57, 72, 83, 93, 102, 109, 132, 148, 165, 180, 194, 204, 210, 232, 250, 267, 284, 290, 317, 328, 349, 376, 412, 454, 521, 553, 577, 616, 635, 650, 687, 691, 699, 725, 760, 774, 801, 803, 831, 835, 873, 887, 894, 921, 930, 939, 948, 959, 968, 983, 999, 1022, 1053, 1077, 1095, 1111, 1142, 1162, 1172, 1189, 1210, 1231, 1238, 1255, 1260, 1264, 1266, 1281, 1291, 1304, 1310, 1330, 1335, 1360, 1366, 1465, 1470, 1471, 1473, 1475, 1475, 1483, 1486, 1487, 1497, 1510, 1525, 1529, 1596, 1668, 1747, 3020, 3027, 3034, 3055, 3065, 3070, 3078, 3100, 3110, 3112, 3116, 3129, 3131, 3134, 3136, 3142, 3152, 3155, 3263, 3280, 3681
Zero-point energy: 9.084 eV
Entropy at 298.15 K (vibrations below 60 cm^-1 counted as 60): 614.9 J/(mol K)
Rotational constants (GHz): 0.423, 0.338, 0.293

**Nc1ccc(COC[N+](=O)[O-])cc1, C8H10N2O3**

23
Nc1ccc(COC[N+](=O)[O-])cc1
C 1.707 -0.927 1.745
C -1.680 1.669 -0.875
C 0.431 -1.976 0.043
O 3.428 -1.970 0.489
H -2.085 3.323 -1.981
N 3.126 -1.018 1.183
H 1.845 -0.916 2.821
C -2.230 0.727 0.000
H 1.194 0.032 -1.623
O 0.925 -1.986 1.399
H 1.349 0.040 1.389
O 3.856 -0.089 1.486
H -1.993 -1.168 0.959
C -1.554 -0.449 0.280
C -0.439 1.404 -1.454
H 1.266 -2.130 -0.640
H 0.004 2.128 -2.127
C 0.231 0.223 -1.165
N -2.332 2.876 -1.115
C -0.313 -0.722 -0.298
H -3.327 2.854 -0.976
H -3.191 0.923 0.458
H -0.218 -2.847 0.004

Harmonic vibrations (cm^-1): 18, 32, 47, 82, 152, 190, 297, 302, 323, 345, 401, 416, 419, 492, 518, 562, 580, 612, 651, 703, 730, 797, 835, 838, 864, 895, 936, 962, 977, 999, 1034, 1094, 1119, 1145, 1195, 1201, 1250, 1276, 1312, 1315, 1350, 1358, 1372, 1396, 1417, 1474, 1490, 1518, 1562, 1624, 1634, 1658, 1676, 3072, 3077, 3132, 3164, 3167, 3171, 3184, 3187, 3574, 3678
Zero-point energy: 4.950 eV
Entropy at 298.15 K (vibrations below 60 cm^-1 counted as 60): 455.1 J/(mol K)
Rotational constants (GHz): 1.710, 0.410, 0.373

**COCC#CP(C)C, C6H11OP**

19
COCC#CP(C)C
C -0.472 0.943 -0.873
H 2.639 1.710 -1.672
C -0.908 0.475 0.159
C 2.261 0.696 -1.832
H -0.345 -0.949 3.538
H -0.705 1.524 -2.875
C 0.077 1.489 -2.118
H 0.400 0.499 2.858
H 2.040 0.244 -0.863
H 0.616 -1.067 2.047
P -1.621 -0.114 1.665
H 3.016 0.107 -2.343
C -0.079 -0.446 2.609
H 0.422 2.514 -1.938
C -2.039 -1.826 1.147
H -2.380 -2.378 2.023
H -1.187 -2.337 0.704
H -2.854 -1.793 0.426
O 1.119 0.710 -2.663

Harmonic vibrations (cm^-1): 17, 56, 78, 124, 175, 195, 206, 234, 260, 279, 343, 407, 412, 491, 644, 689, 726, 832, 895, 928, 940, 972, 1018, 1041, 1156, 1187, 1223, 1315, 1317, 1330, 1389, 1464, 1469, 1475, 1476, 1481, 1487, 1499, 1518, 2226, 3000, 3002, 3035, 3037, 3067, 3106, 3125, 3126, 3137, 3138, 3148
Zero-point energy: 4.271 eV
Entropy at 298.15 K (vibrations below 60 cm^-1 counted as 60): 434.0 J/(mol K)
Rotational constants (GHz): 3.268, 0.702, 0.661